Vibrations (calculated, gas phase, harmonic)

Clc1ncccc1[C@@H]1CO1, C7H6ClNO:

Frequencies (harmonic, cm-1): 51, 114, 180, 188, 280, 354, 424, 462, 485, 562, 596, 704, 765, 799, 819, 873, 914, 972, 1002, 1018, 1076, 1095, 1100, 1143, 1160, 1175, 1216, 1269, 1287, 1305, 1401, 1457, 1489, 1528, 1611, 1634, 3115, 3160, 3188, 3204, 3216, 3218
Zero-point energy: 73.8 kcal/mol
Entropy at 298.15 K (vibrations below 60 cm^-1 counted as 60): 382.1 J/(mol K)
Rotational constants (GHz): 1.523, 1.129, 0.676

CC(C)Nc1ccccc1/N=C/[C@@]12CCCC[C@H]1CC2, C18H26N2:

Frequencies (harmonic, cm-1): 18, 44, 49, 66, 78, 101, 133, 170, 179, 213, 224, 233, 262, 266, 288, 316, 321, 341, 359, 389, 411, 444, 451, 464, 486, 497, 531, 559, 585, 594, 608, 643, 660, 748, 757, 764, 782, 821, 831, 841, 854, 860, 879, 893, 904, 929, 936, 939, 946, 955, 960, 977, 979, 1004, 1006, 1021, 1058, 1065, 1076, 1105, 1118, 1133, 1160, 1171, 1174, 1181, 1184, 1186, 1211, 1225, 1228, 1241, 1262, 1264, 1278, 1285, 1294, 1323, 1340, 1349, 1353, 1366, 1366, 1369, 1375, 1387, 1404, 1406, 1420, 1432, 1470, 1484, 1490, 1492, 1493, 1494, 1496, 1497, 1507, 1510, 1516, 1518, 1549, 1636, 1644, 1691, 2996, 3018, 3028, 3030, 3032, 3032, 3032, 3042, 3044, 3061, 3073, 3078, 3080, 3089, 3098, 3104, 3112, 3119, 3121, 3131, 3134, 3175, 3185, 3200, 3209, 3534
Zero-point energy: 256.8 kcal/mol
Entropy at 298.15 K (vibrations below 60 cm^-1 counted as 60): 580.4 J/(mol K)
Rotational constants (GHz): 0.492, 0.227, 0.174

CC(C)Nc1ccccc1/N=C\[C@@]12CCCC[C@@H]1CC2, C18H26N2:

Frequencies (harmonic, cm-1): 19, 37, 53, 67, 82, 97, 118, 145, 173, 186, 224, 226, 259, 273, 282, 310, 337, 343, 362, 385, 404, 439, 452, 467, 497, 525, 533, 576, 601, 608, 617, 651, 661, 732, 754, 766, 788, 803, 832, 846, 857, 868, 875, 888, 896, 931, 936, 938, 949, 960, 964, 974, 976, 983, 1003, 1052, 1062, 1070, 1075, 1096, 1115, 1120, 1161, 1165, 1173, 1184, 1189, 1202, 1205, 1211, 1230, 1260, 1261, 1272, 1276, 1282, 1308, 1320, 1344, 1353, 1358, 1367, 1369, 1374, 1379, 1388, 1401, 1404, 1417, 1421, 1474, 1483, 1484, 1491, 1493, 1494, 1496, 1496, 1504, 1510, 1513, 1516, 1550, 1636, 1646, 1692, 3011, 3017, 3025, 3030, 3031, 3032, 3035, 3045, 3060, 3065, 3067, 3068, 3078, 3080, 3086, 3104, 3112, 3118, 3123, 3131, 3133, 3181, 3189, 3200, 3209, 3530
Zero-point energy: 256.8 kcal/mol
Entropy at 298.15 K (vibrations below 60 cm^-1 counted as 60): 582.5 J/(mol K)
Rotational constants (GHz): 0.589, 0.212, 0.180

COCCC(=O)SCCc1ccccc1, C12H16O2S:

Frequencies (harmonic, cm-1): 23, 32, 36, 53, 80, 93, 107, 125, 202, 207, 231, 273, 301, 343, 352, 393, 413, 475, 498, 500, 573, 583, 628, 689, 712, 735, 760, 769, 852, 862, 891, 938, 946, 966, 989, 1004, 1018, 1024, 1038, 1051, 1054, 1101, 1122, 1164, 1169, 1175, 1188, 1201, 1206, 1221, 1237, 1261, 1278, 1311, 1338, 1362, 1371, 1374, 1418, 1448, 1466, 1481, 1487, 1497, 1500, 1511, 1527, 1534, 1632, 1654, 1731, 2994, 3000, 3040, 3043, 3056, 3062, 3066, 3110, 3118, 3129, 3138, 3162, 3171, 3184, 3193, 3205
Zero-point energy: 162.2 kcal/mol
Entropy at 298.15 K (vibrations below 60 cm^-1 counted as 60): 530.6 J/(mol K)
Rotational constants (GHz): 0.783, 0.354, 0.276